Bond dissociation enthalpy by substituent (computed, gas phase, 298.15 K, ±0.02 eV):

| substituent | molecule | product | bond dissociation enthalpy (eV) |
| --- | --- | --- | --- |
| H | CSSCOc1ccccc1 | CS[S] + [CH2]Oc1ccccc1 | 2.477 |
| 4-chlorophenyl | Clc1ccc(CSSCOc2ccccc2)cc1 | [S]SCc1ccc(Cl)cc1 + [CH2]Oc1ccccc1 | 2.599 |
| hydroxymethyl | OCCSSCOc1ccccc1 | OCCS[S] + [CH2]Oc1ccccc1 | 2.512 |
| allyl | C=CCCSSCOc1ccccc1 | C=CCCS[S] + [CH2]Oc1ccccc1 | 2.491 |
| phenoxy | c1ccc(OCSSCOc2ccccc2)cc1 | [CH2]Oc1ccccc1 + [S]SCOc1ccccc1 | 2.548 |
| trimethylsilyl | C[Si](C)(C)CSSCOc1ccccc1 | C[Si](C)(C)CS[S] + [CH2]Oc1ccccc1 | 2.475 |
| 2-thienyl | c1ccc(OCSSCc2cccs2)cc1 | [CH2]Oc1ccccc1 + [S]SCc1cccs1 | 2.582 |